Calculated positions (Å), displacements from the relaxed shape (Å), forces (kcal/mol/Å, ±0.2) and work on the way back, half of force times distance (kcal/mol), a distorted molecule. Atoms in the order of the SMILES, hydrogens last

C=CC/C=C/C=C/C=C/CCO:

28
positions, displacements, forces, work
C -0.164 -5.281 1.158 0.000 0.000 0.000 0.1 0.0 0.1 0.0
C 0.502 -4.604 0.225 0.000 0.000 0.000 0.4 -0.2 0.6 0.0
C 1.852 -3.993 0.434 0.000 0.000 0.000 -0.4 0.3 -0.3 0.0
C 1.877 -2.494 0.333 0.000 0.000 0.000 0.4 -0.4 0.0 0.0
C 0.798 -1.699 0.296 0.000 0.000 0.000 -0.6 -0.1 0.1 0.0
C 0.874 -0.256 0.217 0.000 0.000 0.000 -0.2 -0.3 0.0 0.0
C -0.205 0.550 0.206 0.000 0.000 0.000 -0.2 -0.4 0.2 0.0
C -0.128 1.994 0.139 0.000 0.000 0.000 -0.5 0.7 -0.3 0.0
C -1.199 2.805 0.134 0.000 0.000 0.000 0.6 -0.1 0.1 0.0
C -1.128 4.294 0.022 0.000 0.000 0.000 1.4 0.5 0.4 0.0
C -1.592 4.763 -1.353 0.000 0.000 0.000 71.5 23.3 13.3 0.0
O -0.757 4.280 -2.388 0.000 0.000 0.000 2.4 -1.9 -1.5 0.0
H 0.251 -5.422 2.148 0.000 0.000 0.000 -0.1 -0.1 -0.1 0.0
H -1.134 -5.712 0.960 0.000 0.000 0.000 0.0 0.1 -0.1 0.0
H 0.057 -4.471 -0.755 0.000 0.000 0.000 -0.1 0.1 -0.3 0.0
H 2.241 -4.295 1.410 0.000 0.000 0.000 0.1 0.0 0.0 0.0
H 2.550 -4.396 -0.306 0.000 0.000 0.000 0.0 -0.1 0.1 0.0
H 2.861 -2.036 0.303 0.000 0.000 0.000 0.0 0.2 -0.1 0.0
H -0.193 -2.140 0.336 0.000 0.000 0.000 0.3 0.2 0.1 0.0
H 1.864 0.187 0.171 0.000 0.000 0.000 0.1 0.2 0.0 0.0
H -1.196 0.107 0.256 0.000 0.000 0.000 0.2 0.2 -0.2 0.0
H 0.864 2.433 0.101 0.000 0.000 0.000 0.0 -0.1 0.0 0.0
H -2.189 2.360 0.170 0.000 0.000 0.000 -0.2 -0.3 0.0 0.0
H -1.764 4.759 0.779 0.000 0.000 0.000 0.0 0.2 0.2 0.0
H -0.106 4.635 0.184 0.000 0.000 0.000 0.4 -0.1 0.5 0.0
H -1.552 5.849 -1.413 0.000 0.000 0.000 1.8 0.6 0.4 0.0
H -2.547 4.479 -1.504 0.083 0.024 0.014 -77.4 -23.7 -12.9 3.6
H -0.654 3.332 -2.254 0.000 0.000 0.000 0.0 1.2 -0.4 0.0

Sum of the work: 3.6 kcal/mol. Energy above the relaxed shape: 3.3 kcal/mol